Deprotonation enthalpies of CC(O)C(=O)OCN (computed, isolated molecules, 298.15 K, from a machine-learned potential, ±0.5 kcal/mol)

ion formed,atom,deprotonation enthalpy (kcal/mol)
C[C-](O)C(=O)OCN,C,367.9
CC([O-])C(=O)OCN,O,370.3